Computed geometry (isolated molecules, Å, at the energy minimum):

19
C9H8N2
C -0.184 -0.252 0.564
H 3.001 -1.427 -2.067
C -0.746 -0.532 1.829
C 2.019 -1.861 -1.882
C -0.469 0.980 -0.066
C -1.316 1.913 0.571
C -1.854 1.619 1.798
H 1.265 0.597 -2.789
H 1.603 -2.153 -2.846
H -1.519 2.845 0.064
H 2.132 -2.744 -1.260
N 0.626 -1.183 -0.023
H -0.511 -1.479 2.292
H -2.505 2.330 2.287
C 1.125 -0.876 -1.195
N 0.062 1.285 -1.287
C 0.833 0.374 -1.820
H -1.996 0.175 3.399
C -1.565 0.389 2.431

Structure: Cc1cnc2ccccc2n1

26
C10H8N6O2
O 1.615 3.109 3.720
C 2.214 -1.949 -0.127
H 1.046 -3.252 -2.203
C -0.889 -0.109 -1.305
C -2.647 1.168 -1.860
C 0.493 -2.354 -1.948
H 1.337 0.831 3.060
H -3.263 2.045 -1.723
C -1.129 0.114 1.852
N -3.057 0.335 -2.856
H 2.982 -1.182 -0.220
C 0.270 -0.429 -0.547
N -1.924 -0.627 2.244
H 2.000 -2.065 0.935
N -0.578 -2.113 -2.663
H 1.544 4.066 3.768
C 0.978 -1.561 -0.875
O 0.779 0.350 0.447
H -0.589 1.874 0.853
N -2.368 -0.738 -3.096
C -1.263 -0.992 -2.340
H 2.612 -2.887 -0.507
C 0.763 1.531 2.462
N -1.612 1.010 -1.075
N 0.785 2.788 2.658
C -0.099 1.038 1.344

Structure: Cc1cnc2nncnc2c1O[C@@H](C#N)/C=N/O

20
C8H7N3O2
C 0.367 -0.116 -0.520
H 0.139 -1.082 -0.946
C 1.340 0.713 -1.062
N -1.887 -2.180 0.636
H -2.863 -1.428 2.302
H 2.325 2.618 -0.883
C 1.574 1.963 -0.456
H 3.055 -0.233 -1.945
C -1.339 -0.069 1.500
C -2.114 -1.294 1.529
C 0.035 1.610 1.095
C 2.154 0.297 -2.254
O -0.713 1.912 2.180
H 1.584 -0.366 -2.902
N -1.570 0.840 2.416
O -2.720 -3.279 0.822
C -0.308 0.357 0.604
N 0.943 2.439 0.617
H 2.462 1.161 -2.839
H -2.467 -3.864 0.104

Structure: Cc1cnc2onc(/C=N/O)c2c1

16
C6H6N2O2
N -1.911 0.966 -0.311
O 0.367 1.620 3.164
H -1.893 -0.079 -2.086
N 0.559 -0.234 0.177
C -0.003 0.607 1.046
C -1.345 0.125 -1.175
C 0.763 0.878 2.308
H -0.127 -1.554 -2.807
H 2.002 -0.302 1.574
C 0.510 -1.424 -1.936
C -0.108 -0.485 -0.951
O 1.922 0.220 2.390
H -1.657 1.889 1.534
C -1.232 1.210 0.809
H 0.677 -2.395 -1.474
H 1.476 -1.042 -2.262

Structure: Cc1cncc(C(=O)O)n1

41
C15H22N2OS
C -3.448 1.524 0.796
H 0.945 2.097 1.494
O -0.200 -1.329 -2.166
H -1.950 0.794 -2.143
C 1.921 -1.088 -1.063
H 0.518 3.783 1.230
H 4.537 -4.642 -1.393
N 2.106 -2.356 -1.410
C 0.553 -0.498 -1.310
C 4.317 -2.138 -0.591
C 3.310 -2.898 -1.175
H -0.600 -1.232 0.327
H -3.572 2.310 -1.229
C -2.176 0.771 1.213
H -0.464 2.930 3.356
C 0.111 2.775 1.299
C -3.562 1.341 -0.734
H -2.541 -0.535 -1.172
C -1.291 0.773 -0.046
H -1.715 3.408 2.219
H 5.291 -2.570 -0.403
C -0.930 2.672 2.401
C 3.510 -4.328 -1.564
C -2.323 0.533 -1.153
H 2.793 0.700 -0.221
S -0.587 2.438 -0.336
H -2.446 -0.280 1.368
H 0.543 0.024 0.786
C -1.518 1.269 2.498
H 2.847 -4.971 -0.987
N 4.148 -0.857 -0.247
H 0.282 -2.167 -2.209
H -3.363 2.581 1.043
H 3.268 -4.465 -2.616
H -4.315 1.136 1.328
H 0.686 0.472 -1.797
H -2.256 1.236 3.303
C -0.178 -0.271 0.019
C 2.949 -0.340 -0.483
H -4.477 0.823 -1.016
H -0.722 0.575 2.784

Structure: Cc1cncc([C@@H](O)C[C@@]23CCC[C@@H]2CCCS3)n1

21
C8H11NO
H 1.338 1.142 -0.140
H -1.344 -0.735 2.217
C 2.549 -0.771 -1.695
C 1.117 -0.681 -1.252
C 0.188 -1.653 -1.626
C -0.946 1.162 2.318
H 2.628 -1.263 -2.662
H -1.309 1.976 2.941
H -2.267 1.613 0.697
C -1.195 1.483 0.847
C 0.658 0.356 -0.450
H 0.497 -2.476 -2.260
C -1.505 -0.633 -0.492
H 3.142 -1.345 -0.982
H -2.553 -0.636 -0.217
N -1.093 -1.645 -1.261
H 2.994 0.219 -1.777
H -0.706 2.429 0.608
O -1.645 0.009 2.745
C -0.677 0.399 -0.054
H 0.129 1.052 2.496

Structure: Cc1cncc(CCO)c1